A relaxed molecule, calculated positions (Å). Atoms in no particular order

atom x y z
F1 -3.669 0.349 -0.729
C2 -1.225 1.602 1.577
F3 3.709 -0.456 -2.799
C4 0.918 0.621 1.085
F5 -3.822 1.966 0.688
H6 -1.525 -0.856 -0.739
C7 1.153 -1.245 -0.571
H8 1.722 -1.875 0.113
H9 -1.828 2.321 2.112
H10 0.534 -1.872 -1.210
H11 0.619 2.223 2.476
C12 0.320 -0.252 0.176
H13 1.988 0.580 1.236
F14 3.719 -2.005 -1.301
C15 0.151 1.547 1.777
C16 -1.053 -0.193 -0.028
C17 -3.309 0.747 0.495
C18 -1.820 0.729 0.676
F19 -3.917 -0.073 1.365
F20 2.317 -2.098 -2.922
C21 2.937 -1.255 -2.088
O22 2.080 -0.501 -1.389

SMILES: FC(F)(F)OCc1cccc(C(F)(F)F)c1